## Loss of water by substituent (computed, gas phase, 298.15 K, ±2 kJ/mol)

substituent: molecule, product, reaction enthalpy (kJ/mol)
- acetyl: C=CCC(O)C(C)=O, C=CC=CC(C)=O + O, 26.9
- bromo: C=CCC(O)Br, C=CC=CBr + O, 45.8
- cyano: C=CCC(O)C#N, C=CC=CC#N + O, 9.7
- H: C=CCCO, C=CC=C + O, 23.4
- trimethylsilyl: C=CCC(O)[Si](C)(C)C, C=CC=C[Si](C)(C)C + O, 12.2